Computed geometry and vibrations (gas phase, Å, at the energy minimum):

COc1ccc(CSSC[Si](C)(C)C)cc1, C12H20OS2Si

Vibrational wavenumbers, cm⁻¹: 19, 32, 44, 53, 72, 99, 104, 119, 146, 161, 165, 168, 172, 185, 195, 222, 237, 240, 251, 274, 292, 345, 378, 424, 446, 522, 528, 553, 602, 644, 665, 670, 673, 678, 706, 712, 744, 756, 762, 787, 810, 824, 843, 850, 865, 871, 881, 892, 946, 975, 1031, 1081, 1087, 1119, 1143, 1157, 1183, 1195, 1214, 1229, 1260, 1286, 1288, 1289, 1296, 1337, 1355, 1432, 1453, 1456, 1459, 1460, 1468, 1468, 1469, 1476, 1480, 1506, 1517, 1554, 1628, 1662, 3019, 3022, 3026, 3027, 3045, 3052, 3087, 3103, 3109, 3109, 3110, 3111, 3113, 3114, 3118, 3158, 3177, 3183, 3206, 3216
Zero-point energy: 7.981 eV
Entropy at 298.15 K (vibrations below 60 cm^-1 counted as 60): 617.1 J/(mol K)
Rotational constants (GHz): 0.405, 0.354, 0.219

36
COc1ccc(CSSC[Si](C)(C)C)cc1 C12H20OS2Si
H -1.931 1.795 0.360
O -3.361 -0.494 -0.020
H -0.706 -2.041 3.223
H 4.009 0.154 -1.985
C 0.918 0.107 3.617
H -4.076 1.436 -0.286
C -3.732 0.578 -0.865
C -0.984 -1.196 2.606
C -0.640 1.067 1.909
H 0.112 -0.594 -3.680
H -0.099 2.001 1.977
C 1.599 -0.836 0.000
C 0.218 -0.992 -2.669
C -1.676 0.949 0.979
H 1.183 1.145 3.808
H 1.983 -1.856 -0.039
H 0.440 -2.057 -2.752
H -4.544 0.207 -1.481
H 1.919 2.279 -1.086
C 3.215 -0.329 -2.556
H -2.900 0.882 -1.504
H 0.754 -0.394 4.572
H 0.579 -0.863 0.386
C 1.147 1.729 -1.625
H -2.558 -2.258 1.593
H 3.220 0.093 -3.562
Si 1.558 -0.089 -1.733
H 1.053 2.164 -2.621
C -0.274 0.005 2.723
H -0.745 -0.891 -2.164
C -2.356 -0.258 0.863
S 2.392 -0.746 2.934
H 3.461 -1.389 -2.636
S 2.630 0.141 1.119
H 0.204 1.879 -1.098
C -2.012 -1.331 1.693

COc1ccc(CSSCc2ccco2)cc1, C13H14O2S2

Vibrational wavenumbers, cm⁻¹: 21, 30, 35, 55, 58, 94, 108, 131, 170, 194, 232, 250, 279, 330, 344, 361, 378, 424, 446, 519, 529, 556, 609, 613, 644, 676, 710, 726, 745, 750, 757, 823, 826, 844, 849, 871, 879, 891, 901, 947, 957, 976, 1028, 1031, 1081, 1099, 1120, 1152, 1160, 1183, 1188, 1195, 1214, 1229, 1238, 1262, 1275, 1290, 1293, 1337, 1355, 1426, 1451, 1454, 1466, 1480, 1506, 1518, 1547, 1554, 1628, 1640, 1662, 3023, 3050, 3055, 3091, 3118, 3136, 3160, 3173, 3181, 3202, 3220, 3256, 3267, 3291
Zero-point energy: 6.623 eV
Entropy at 298.15 K (vibrations below 60 cm^-1 counted as 60): 550.9 J/(mol K)
Rotational constants (GHz): 0.526, 0.273, 0.219

31
COc1ccc(CSSCc2ccco2)cc1 C13H14O2S2
H -3.343 -0.689 -2.404
C 0.554 -1.107 -1.754
C -2.796 -1.297 -3.126
S -0.155 0.294 3.055
H 1.058 -0.716 -2.627
O -1.402 -1.075 -3.027
H 1.429 1.649 -0.636
H -2.551 -2.074 -0.763
H -3.039 -2.350 -2.971
C 0.431 2.276 1.182
C -1.493 -1.867 -0.727
C -0.566 1.254 1.543
H 2.283 -2.507 1.689
H 2.815 4.001 -0.261
C -0.821 -1.357 -1.833
H 1.751 5.038 2.029
C 1.534 4.137 1.486
S 1.678 -0.477 2.683
C 1.237 -1.356 -0.579
C -0.785 -2.118 0.450
H 2.296 -1.138 -0.521
C 1.315 2.368 0.156
H -0.712 0.570 0.711
H -3.075 -1.005 -4.132
C 1.300 -2.056 1.838
H -1.524 1.712 1.799
H 0.731 -2.681 2.523
C 2.035 3.590 0.354
H -1.315 -2.504 1.311
C 0.576 -1.866 0.545
O 0.554 3.353 2.008